Calculated torsional energies (gas phase, the rest relaxed at each angle, atoms numbered as in the SMILES, hydrogens last, ±0.4 kJ/mol)

N#CC[C@@H]1CC1=O

C2-C3-C4-C5 angle (degrees): relative energy (kJ/mol)
0: 6.5
30: 2.5
60: 7.5
90: 16.8
120: 13.8
150: 5.5
180: 6.8
210: 12.9
240: 8.7
270: 0.9
300: 1.8
330: 7.9

CCc1ccc(C(C)=O)s1

C1-C2-C3-C4 angle (degrees): relative energy (kJ/mol)
0: 1.1
30: 1.9
60: 1.9
90: 0.4
120: 0.0
150: 1.4
180: 3.2
210: 1.4
240: 0.0
270: 0.4
300: 1.9
330: 1.9

C[Si](C)(C)[C@@H]1CCC(=O)N1

C1-Si2-C5-C6 angle (degrees): relative energy (kJ/mol)
0: 8.8
30: 2.7
60: 0.0
90: 5.6
120: 8.9
150: 2.7
180: 0.0
210: 5.4
240: 8.8
270: 2.6
300: 0.0
330: 5.7

FC(F)(F)O[C@@H]1CCC=C1[SiH3]

F1-C2-O5-C6 angle (degrees): relative energy (kJ/mol)
0: 10.5
30: 5.0
60: 0.0
90: 5.8
120: 10.2
150: 5.2
180: 0.0
210: 6.0
240: 10.3
270: 4.9
300: 0.0
330: 5.9